Reaction enthalpies from bond strengths, calculated (isolated molecules, 298.15 K, bond dissociation enthalpies in kcal/mol, from a machine-learned potential, ±0.6 kcal/mol)

CSc1cc2cccc(Br)c2[nH]1 + hydrogen, [H][H] → methanethiol, CS + Brc1cccc2cc[nH]c12
Broken: S-C in CSc1cc2cccc(Br)c2[nH]1 93.2, H-H in hydrogen, [H][H] 104.1
Formed: S-H in methanethiol, CS 86.1, C-H in Brc1cccc2cc[nH]c12 119.5
ΔH = 197.3 - 205.6 = -8.3 kcal/mol

CSc1cc2cccc(C=O)c2[nH]1 + chlorine, ClCl → O=CCl + CSc1cc2cccc(Cl)c2[nH]1
Broken: C-C in CSc1cc2cccc(C=O)c2[nH]1 105.1, Cl-Cl in chlorine, ClCl 57.8
Formed: C-Cl in O=CCl 82.9, C-Cl in CSc1cc2cccc(Cl)c2[nH]1 98.4
ΔH = 162.9 - 181.3 = -18.4 kcal/mol

CSc1cc2cccc(CN)c2[nH]1 + water, O → methanol, CO + NCc1cccc2cc(S)[nH]c12
Broken: C-S in CSc1cc2cccc(CN)c2[nH]1 59.0, O-H in water, O 118.6
Formed: C-O in methanol, CO 91.8, S-H in NCc1cccc2cc(S)[nH]c12 72.2
ΔH = 177.6 - 164.0 = 13.6 kcal/mol

CSc1cc2cccc(Cc3ccccc3)c2[nH]1 + hydrogen chloride, Cl → CSc1cc2cccc(Cl)c2[nH]1 + toluene, Cc1ccccc1
Broken: C-C in CSc1cc2cccc(Cc3ccccc3)c2[nH]1 94.4, Cl-H in hydrogen chloride, Cl 103.0
Formed: C-Cl in CSc1cc2cccc(Cl)c2[nH]1 98.4, C-H in toluene, Cc1ccccc1 89.5
ΔH = 197.4 - 187.9 = 9.5 kcal/mol

CSc1cc2cccc(NC(C)=O)c2[nH]1 + hydrogen, [H][H] → methane, C + CC(=O)Nc1cccc2cc(S)[nH]c12
Broken: C-S in CSc1cc2cccc(NC(C)=O)c2[nH]1 60.3, H-H in hydrogen, [H][H] 104.1
Formed: C-H in methane, C 104.7, S-H in CC(=O)Nc1cccc2cc(S)[nH]c12 73.3
ΔH = 164.4 - 178.0 = -13.6 kcal/mol